**Calculated geometry and vibrations (gas phase, Å, at the energy minimum)**

CC(=O)/C=C\N(C)C[S@](C)=O, C7H13NO2S:

24
C7H13NO2S
C 1.5111 0.5633 -3.2161
C 0.8051 0.2954 -1.9054
O 0.6793 -0.8611 -1.5143
C 0.3640 1.4971 -1.2104
C -0.2525 1.7220 -0.0093
N -0.8355 0.9271 0.9106
C -1.1866 1.4727 2.2158
C -0.9418 -0.4967 0.7744
S 0.5646 -1.3239 1.4062
C 0.1033 -2.9518 0.8060
O 0.4078 -1.3442 2.8861
H 2.4101 1.1547 -3.0404
H 1.7789 -0.3794 -3.6818
H 0.8681 1.1391 -3.8818
H 0.6417 2.4148 -1.7108
H -0.3198 2.7657 0.2739
H -0.5110 1.1009 2.9847
H -2.2022 1.1739 2.4729
H -1.1354 2.5569 2.1767
H -1.0862 -0.7742 -0.2617
H -1.7491 -0.8608 1.4118
H -0.8914 -3.1974 1.1756
H 0.8306 -3.6467 1.2172
H 0.1469 -2.9472 -0.2801

Frequencies (harmonic, cm-1): 17, 68, 76, 89, 91, 98, 146, 194, 208, 220, 247, 309, 328, 365, 386, 430, 467, 565, 621, 681, 702, 754, 769, 797, 901, 939, 959, 973, 989, 998, 1046, 1095, 1106, 1159, 1161, 1219, 1274, 1276, 1326, 1338, 1389, 1439, 1454, 1464, 1465, 1474, 1475, 1486, 1488, 1519, 1544, 1627, 1718, 3042, 3044, 3045, 3060, 3114, 3114, 3148, 3149, 3160, 3164, 3170, 3183, 3193
Zero-point energy: 517 kJ/mol
Entropy at 298.15 K (vibrations below 60 cm^-1 counted as 60): 486.7 J/(mol K)
Rotational constants (GHz): 1.303, 0.733, 0.513

O=[N+]([O-])c1ccc([C@H]2C=C(B(O)O)C2)cc1, C10H10BNO4:

26
C10H10BNO4
O 2.0827 -4.9038 1.5648
N 2.4881 -3.7611 1.4084
O 3.6505 -3.4097 1.5483
C 1.5090 -2.7377 1.0262
C 1.9433 -1.4356 0.8254
C 1.0097 -0.4740 0.4706
C -0.3402 -0.8033 0.3186
C -1.3396 0.2365 -0.0907
C -1.1575 1.6461 0.4312
C -1.0225 2.2208 -0.7816
B -0.8453 3.6856 -1.2755
O -0.6609 4.7451 -0.4324
O -0.8769 3.9179 -2.6134
C -1.1473 0.8892 -1.5084
C -0.7382 -2.1237 0.5288
C 0.1810 -3.1028 0.8825
H 2.9875 -1.1964 0.9510
H 1.3294 0.5476 0.3121
H -2.3499 -0.1499 0.0527
H -1.1582 2.0309 1.4447
H -0.6437 4.4970 0.4918
H -0.7643 4.8484 -2.8196
H -0.2440 0.5582 -2.0195
H -1.9986 0.7908 -2.1806
H -1.7806 -2.3893 0.4150
H -0.1133 -4.1268 1.0494

Frequencies (harmonic, cm-1): 18, 30, 39, 56, 81, 116, 164, 194, 214, 288, 323, 353, 368, 418, 445, 474, 510, 528, 532, 586, 605, 628, 643, 685, 707, 761, 769, 853, 865, 867, 876, 914, 934, 974, 985, 999, 1008, 1014, 1031, 1035, 1103, 1118, 1128, 1134, 1194, 1198, 1212, 1225, 1263, 1304, 1340, 1361, 1383, 1388, 1427, 1449, 1478, 1534, 1583, 1640, 1651, 1654, 3060, 3063, 3117, 3162, 3183, 3186, 3233, 3234, 3854, 3889
Zero-point energy: 512 kJ/mol
Entropy at 298.15 K (vibrations below 60 cm^-1 counted as 60): 505.7 J/(mol K)
Rotational constants (GHz): 1.622, 0.192, 0.182